**Isomers of C12H18F3N3OS, computed (gas phase, 298.15 K, ±1.3 kJ/mol)**

| isomer | ΔH relative to the lowest isomer listed (kJ/mol) |
| --- | --- |
| N[C@@H]1CCC[C@@H](C(F)(F)F)[C@H](Nc2cc(CO)ns2)C1 | 0.0 |
| N[C@@H]1CCC[C@H](C(F)(F)F)[C@H](Nc2cc(CO)ns2)C1 | 8.3 |
| N[C@@H]1CCC[C@@H](C(F)(F)F)[C@@H](Nc2cc(CO)ns2)C1 | 9.6 |
| N[C@@H]1CCC[C@H](C(F)(F)F)[C@@H](Nc2cc(CO)ns2)C1 | 19.7 |